Geometry (computed, gas phase, Å, at the energy minimum)

42
C16H20N4O2
C 1.046 2.205 -3.709
O -3.301 -0.643 1.024
H 0.852 2.068 -4.766
H 0.054 0.013 -4.285
H 1.678 2.676 0.054
C -1.343 -2.260 4.607
H -1.825 -0.832 -3.525
N 0.039 0.028 -3.277
H 2.312 4.467 -1.531
H 3.015 0.789 1.658
H -3.309 -2.639 5.616
O 1.219 0.504 0.791
C 1.861 3.556 -1.896
C 0.923 1.365 -1.447
C 2.767 -1.312 1.252
C 0.666 1.203 -2.815
H 1.941 4.134 -3.965
H -0.580 -2.571 5.300
H -0.221 -0.844 1.573
H -4.238 -1.605 3.233
C 1.497 2.554 -1.004
N -0.993 -1.769 3.429
N -2.167 -1.485 2.821
H -1.382 0.920 -0.209
C 1.652 3.370 -3.257
C -1.411 -0.852 -1.443
H 1.093 -0.681 -0.890
C -0.850 -0.033 -0.284
H 2.274 -1.522 2.200
H -1.889 0.764 -2.780
C -1.335 -0.182 -2.800
H -2.456 -1.065 -1.220
C -2.227 -0.920 1.514
H 3.104 0.384 -0.055
H -0.873 -1.802 -1.479
N -1.017 -0.771 0.957
C -3.242 -1.785 3.595
H 3.826 -1.554 1.348
C -2.747 -2.294 4.767
C 0.651 0.235 -0.476
C 2.596 0.148 0.884
H 2.342 -1.965 0.491
SMILES: CCO[C@@H]1c2ccccc2NCC[C@H]1NC(=O)n1cccn1

30
C10H16N2O2
C 1.773 -0.692 -0.931
C -0.469 0.274 -0.092
H 0.217 -1.202 -3.155
N -0.235 -2.063 -0.594
H 0.332 2.417 3.758
H 2.032 -0.919 0.101
H -0.124 -2.817 -1.254
H 2.260 0.835 -2.409
C -1.713 -0.496 0.236
O -3.468 -1.747 0.727
H 3.476 0.610 -1.163
H 2.170 -1.502 -1.549
C -1.496 -1.858 -0.082
C -0.221 -0.469 -2.476
H -0.656 1.221 -0.609
H 1.696 2.005 2.711
C 2.404 0.630 -1.349
H -1.204 1.141 2.267
C 0.256 -0.730 -1.049
N -2.505 -2.641 0.177
H 1.985 1.457 -0.777
C 0.724 1.671 3.068
H -3.625 0.258 1.130
H -0.371 2.417 1.362
H 0.857 0.735 3.607
C -2.964 -0.496 0.741
H -1.307 -0.551 -2.534
H 0.066 0.524 -2.816
C -0.224 1.478 1.912
O 0.334 0.509 1.045
SMILES: CCO[C@@H]1c2conc2N[C@]1(C)CC

36
C11H15BrN4O5
O 0.971 0.316 -2.142
C -2.466 -0.260 -0.512
O 0.032 -1.733 2.067
H -1.095 -2.942 3.205
N -0.831 -1.145 4.231
H -0.836 0.083 1.627
H -3.915 0.003 -2.034
N -1.383 -1.074 -0.675
H -0.245 1.303 -0.818
H 2.041 2.068 -4.751
O -2.431 0.752 0.168
C -0.061 -0.738 -0.202
C 1.281 0.288 1.433
C 1.780 1.167 -4.199
H -3.638 -1.704 -1.645
C -3.716 -0.703 -1.229
H 0.995 0.642 -4.740
H -4.548 -0.658 -0.533
C 0.551 0.546 -0.833
N 2.661 1.649 0.248
O -1.692 -1.350 5.069
Br 1.067 -2.255 -0.672
H -1.446 -1.831 -1.332
N 3.058 1.520 1.535
O 0.127 -0.406 4.345
H 2.656 0.523 -4.148
C 0.034 -0.513 1.342
H -1.975 -1.530 2.535
C 1.316 1.527 -2.810
H 2.458 0.535 3.330
H 3.893 1.991 1.829
H 2.103 2.039 -2.252
C 1.580 0.885 0.204
C 2.259 0.723 2.291
H 0.438 2.182 -2.844
C -1.022 -1.899 2.914
SMILES: CCO[C@@H]1c2n[nH]cc2[C@H](OC[N+](=O)[O-])[C@@]1(Br)NC(C)=O

36
C10H21N3O2
H -0.685 0.142 -2.773
H 0.888 -2.470 0.174
H -1.374 -0.753 4.121
H 2.945 2.746 -1.994
C -1.862 -1.867 -1.892
N 1.312 -1.747 0.740
C -0.196 -0.104 1.691
C -0.266 -1.442 2.424
N -1.491 0.512 1.515
H 2.997 2.832 -3.759
C -1.414 1.899 1.072
H -1.078 -2.031 1.986
H 1.392 0.306 0.233
C -0.090 0.243 -1.874
O 0.743 1.330 -1.833
H -2.032 -0.034 0.856
H 0.375 -0.776 4.364
H -0.957 2.494 1.863
H 1.656 3.574 -2.875
C -0.184 -0.583 -0.823
O -1.071 -1.622 -0.746
H -2.506 -1.013 -2.113
C -0.464 -1.313 3.916
H 2.245 0.572 -3.022
H -0.834 2.047 0.155
H -0.536 -2.291 4.389
H -2.472 -2.735 -1.662
H -2.421 2.281 0.911
N 0.993 -2.107 2.097
H 0.945 1.408 -3.885
H -1.234 -2.077 -2.760
H 0.401 0.581 2.301
H 1.726 -1.705 2.672
C 2.339 2.727 -2.898
C 0.641 -0.458 0.417
C 1.571 1.433 -2.988
SMILES: CCO/C=C(/OC)[C@@H]1NN[C@@H](C)[C@@H]1NC